# Electron affinities of radicals (computed, gas phase, 298.15 K, from a machine-learned potential, ±2 kJ/mol)

radical: anion, electron affinity (kJ/mol)
- C#CCCCCNC([CH2])=O: C#CCCCCNC([CH2-])=O, 160
- C#CCCCC[O]: C#CCCCC[O-], 193
- C#CCCC[CH]S(C)(=O)=O: C#CCCC[CH-]S(C)(=O)=O, 203
- C#CCC[CH]S(C)(=O)=O: C#CCC[CH-]S(C)(=O)=O, 210
- C#CCCCS([CH2])(=O)=O: C#CCCCS([CH2-])(=O)=O, 218
- C#CCCCCS([CH2])(=O)=O: C#CCCCCS([CH2-])(=O)=O, 224
- C#CCCCC[N]C(C)=O: C#CCCCC[N-]C(C)=O, 267
- [C]#CCCCC[Si](C)(C)C: [C-]#CCCCC[Si](C)(C)C, 289
- [C]#CCCCc1ccccc1: [C-]#CCCCc1ccccc1, 294
- [C]#CCCCCO: [C-]#CCCCCO, 321
- [C]#CCCCS(C)(=O)=O: [C-]#CCCCS(C)(=O)=O, 336
- [C]#CCCCCS(C)(=O)=O: [C-]#CCCCCS(C)(=O)=O, 337
- [C]#CCCCCNC(C)=O: [C-]#CCCCCNC(C)=O, 343